Enthalpies of isomers (computed, gas phase, 298.15 K)

C7H9N3O5 (±3 kJ/mol)

isomer: relative enthalpy (kJ/mol)
COC(=O)COc1nc(C(N)=O)c(O)[nH]1: 0.0
CCOc1nnc(C(=O)OC(=O)OC)[nH]1: 112.7

C5H4ClNO2 (±0.8 kJ/mol)

N#C[C@H]1C[C@H](Cl)C(=O)O1: 0.0
N#C[C@H]1C[C@@H](Cl)C(=O)O1: 4.0

C9H7BF3N5O2 (±1.3 kJ/mol)

OB(O)c1cn[nH]c1/C=C\c1cc(C(F)(F)F)nnn1: 0.1
OB(O)c1cn[nH]c1/C=C/c1cc(C(F)(F)F)nnn1: 0.0

C7H16BNO3 (±2 kJ/mol)

CN[C@H]1CCOC[C@@H](B(O)O)C1: 123.0
CO/C(CC(C)C)=N/CB(O)O: 76.8
OB(O)NC[C@H]1CCCCOC1: 0.0

C8H8O3 (±0.9 kJ/mol)

C#CCC(=O)/C=C/[C@H](O)C=O: 1.2
C#CCC(=O)/C=C\[C@H](O)C=O: 0.0

C9H12O3 (±0.9 kJ/mol)

O=C(O)/C=C/C(=O)CC1CCC1: 0.0
O=C(O)/C=C\C(=O)CC1CCC1: 10.4

C8H10F3NS (±2 kJ/mol)

N#C[C@H]1C[C@H](S)CC[C@H]1C(F)(F)F: 0.0
C#C[C@]1(C(F)(F)F)CSCC[C@@H]1N: 174.9

C6H9NO3 (±1.9 kJ/mol)

C=C[C@H](O)O/C=C/C(N)=O: 146.8
CC(=O)N/C=C\CC(=O)O: 0.0
C=C[C@H](O/C=C\N)C(=O)O: 174.8